Calculated positions (Å) and forces (eV/Å, ±0.009), one bond to hydrogen stretched or pressed. Atoms in the order of the SMILES, hydrogens last

molecule	bond	relaxed length (Å)	length (Å)	force on H, away from its neighbour (eV/Å)	energy above the relaxed shape (eV)
CC(C)/C(=C\P(C)C)C1CC1	C8–H25	1.088	1.307	-3.974	0.530
COc1ccc([C@H](C=O)C[C@H]2CO2)cc1	C1–H17	1.091	1.310	-3.846	0.517
O=[N+]([O-])c1ccc(C[C@H](O)[C@H](O)C2CC2)cc1	C17–H32	1.078	1.402	-4.943	1.071

# CC(C)/C(=C\P(C)C)C1CC1

30
positions, forces
C 0.927 1.058 2.394 0.003 0.018 0.022
C -0.250 0.778 1.463 -0.003 -0.017 -0.009
C -1.481 0.349 2.265 -0.003 0.016 0.024
C 0.085 -0.259 0.412 -0.009 0.013 0.006
C -0.170 -0.079 -0.895 -0.027 0.018 -0.010
P -0.893 1.407 -1.645 0.144 0.051 0.102
C -2.316 0.614 -2.501 0.031 0.014 -0.088
C 0.228 1.558 -3.095 3.062 1.113 1.090
C 0.707 -1.509 0.930 0.009 -0.038 0.014
C 2.210 -1.666 0.881 -0.030 0.014 -0.031
C 1.329 -2.548 0.045 0.003 0.017 -0.003
H 1.813 1.357 1.835 0.000 0.001 -0.003
H 0.670 1.864 3.083 0.005 -0.009 -0.007
H 1.184 0.180 2.987 0.002 -0.004 -0.004
H -0.502 1.701 0.942 -0.004 0.004 -0.005
H -1.298 -0.577 2.812 0.000 -0.001 0.000
H -1.741 1.117 2.995 0.004 -0.013 -0.015
H -2.337 0.193 1.611 -0.006 0.001 -0.003
H 0.049 -0.894 -1.582 0.008 -0.004 -0.004
H -2.004 -0.257 -3.079 -0.008 -0.019 -0.002
H -3.059 0.306 -1.769 0.001 0.001 0.030
H -2.778 1.337 -3.173 -0.003 -0.007 0.003
H -0.184 2.287 -3.793 0.169 0.092 0.033
H 0.350 0.605 -3.612 0.186 0.035 0.046
H 1.401 1.983 -2.706 -3.560 -1.293 -1.204
H 0.250 -1.892 1.835 0.008 0.008 -0.009
H 2.754 -0.887 0.367 0.010 0.003 -0.005
H 2.709 -2.091 1.738 0.012 -0.011 0.027
H 1.217 -3.579 0.343 -0.003 -0.004 0.000
H 1.329 -2.384 -1.021 0.000 0.000 0.007

# COc1ccc([C@H](C=O)C[C@H]2CO2)cc1

29
positions, forces
C -1.707 1.900 3.971 2.907 1.166 0.628
O -1.960 2.167 2.606 0.151 -0.006 0.373
C -1.129 1.587 1.702 0.042 -0.047 -0.084
C -1.390 1.881 0.361 -0.005 0.000 0.044
C -0.599 1.335 -0.632 0.009 -0.002 -0.018
C 0.469 0.485 -0.321 -0.015 0.011 -0.002
C 1.304 -0.128 -1.422 0.010 -0.016 0.015
C 1.840 0.979 -2.298 -0.004 0.003 -0.037
O 1.610 1.090 -3.478 0.005 0.000 0.024
C 0.551 -1.180 -2.234 0.016 -0.015 0.016
C 0.103 -2.310 -1.356 0.015 -0.010 -0.002
C 0.260 -3.706 -1.754 0.003 -0.006 -0.021
O 1.161 -3.112 -0.812 0.002 -0.003 0.000
C 0.718 0.205 1.016 -0.025 0.035 -0.016
C -0.070 0.747 2.032 0.008 -0.024 0.012
H -1.792 0.833 4.187 0.228 0.048 0.023
H -0.519 2.323 4.324 -3.495 -1.264 -0.991
H -2.464 2.442 4.528 0.180 0.095 0.024
H -2.214 2.539 0.126 -0.001 0.005 -0.004
H -0.811 1.574 -1.668 -0.001 -0.003 0.004
H 2.173 -0.603 -0.954 -0.005 0.002 -0.003
H 2.463 1.725 -1.771 -0.001 0.003 -0.001
H -0.313 -0.724 -2.719 -0.019 0.013 -0.014
H 1.201 -1.561 -3.021 -0.001 0.003 0.001
H -0.670 -2.077 -0.632 -0.010 0.009 0.010
H 0.697 -3.930 -2.719 -0.004 0.005 0.009
H -0.395 -4.461 -1.341 -0.001 0.003 0.002
H 1.532 -0.457 1.277 0.015 -0.016 0.009
H 0.152 0.503 3.059 -0.007 0.009 -0.005

# O=[N+]([O-])c1ccc(C[C@H](O)[C@H](O)C2CC2)cc1

32
positions, forces
O 2.136 5.580 -1.492 0.143 0.000 0.053
N 2.719 4.627 -0.994 -0.044 0.165 -0.065
O 3.865 4.657 -0.570 -0.003 -0.034 0.010
C 1.989 3.358 -0.899 -0.106 0.317 -0.139
C 2.621 2.263 -0.333 -0.079 -0.074 0.000
C 1.921 1.066 -0.248 0.027 -0.016 0.004
C 0.612 0.963 -0.723 0.067 0.011 0.028
C -0.161 -0.317 -0.573 0.009 0.018 -0.020
C -0.999 -0.303 0.703 -0.036 0.008 0.015
O -0.176 -0.243 1.864 0.011 0.007 0.005
C -1.867 -1.545 0.877 0.013 0.010 0.024
O -2.663 -1.386 2.040 -0.013 -0.007 -0.032
C -1.070 -2.820 0.909 0.007 -0.008 -0.002
C -1.801 -4.111 0.701 -0.003 0.015 -0.006
C -0.874 -3.597 -0.364 0.001 -0.009 0.004
C 0.011 2.090 -1.288 -0.195 0.189 -0.141
C 0.691 3.295 -1.382 -1.923 3.406 -1.763
H 3.634 2.357 0.025 0.003 0.018 -0.003
H 2.397 0.198 0.187 0.000 0.005 -0.002
H -0.828 -0.449 -1.427 0.000 -0.005 -0.004
H 0.517 -1.169 -0.540 -0.001 0.004 0.002
H -1.670 0.563 0.686 0.005 -0.008 -0.002
H 0.241 0.621 1.900 -0.006 -0.007 0.000
H -2.571 -1.590 0.041 -0.004 -0.001 -0.005
H -2.059 -1.149 2.750 0.015 0.003 0.018
H -0.253 -2.828 1.618 0.002 0.001 0.000
H -2.864 -4.047 0.519 0.008 -0.003 0.004
H -1.486 -4.969 1.274 -0.007 -0.003 0.003
H -1.318 -3.201 -1.266 -0.006 0.000 -0.006
H 0.067 -4.105 -0.511 0.001 0.004 -0.004
H -1.001 2.021 -1.665 0.006 -0.013 0.012
H 0.106 4.435 -1.950 2.107 -3.994 2.011